**Calculated isomers (gas phase, 298.15 K, from a machine-learned potential, ±1.2 kJ/mol)**

C12H21N

{"isomer": "C=CC[C@H](C=C)C[C@H](C=C)N(C)C", "delta_h_relative_to_the_lowest_isomer_listed_kj_per_mol": 4.2}
{"isomer": "C=CC[C@H](C=C)C[C@@H](C=C)N(C)C", "delta_h_relative_to_the_lowest_isomer_listed_kj_per_mol": 0.0}

C14H17N3O4S2

{"isomer": "NS(=O)(=O)c1occc1SC[C@H]1C[C@H]2CCc3nnoc3[C@@H]2C1", "delta_h_relative_to_the_lowest_isomer_listed_kj_per_mol": 20.1}
{"isomer": "NS(=O)(=O)c1occc1SC[C@H]1C[C@@H]2CCc3nnoc3[C@H]2C1", "delta_h_relative_to_the_lowest_isomer_listed_kj_per_mol": 8.2}
{"isomer": "NS(=O)(=O)c1occc1SC[C@H]1C[C@@H]2CCc3nnoc3[C@@H]2C1", "delta_h_relative_to_the_lowest_isomer_listed_kj_per_mol": 7.1}
{"isomer": "NS(=O)(=O)c1occc1SC[C@H]1C[C@H]2CCc3nnoc3[C@H]2C1", "delta_h_relative_to_the_lowest_isomer_listed_kj_per_mol": 0.0}